**Bond dissociation enthalpy by substituent (computed, isolated molecules, 298.15 K, ±0.5 kcal/mol)**

substituent      molecule         product                  bond dissociation enthalpy (kcal/mol)
tert-butyl       CC(CN)CC(C)(C)C  C[CH]CC(C)(C)C + [CH2]N  78.4
methylthio       CSCC(C)CN        C[CH]CSC + [CH2]N        79.7
H                CC(C)CN          C[CH]C + [CH2]N          80.5
cyclopropyl      CC(CN)CC1CC1     C[CH]CC1CC1 + [CH2]N     80.6
amino            CC(CN)CN         C[CH]CN + [CH2]N         81.6
phenyl           CC(CN)Cc1ccccc1  C[CH]Cc1ccccc1 + [CH2]N  81.7
methoxy          COCC(C)CN        C[CH]COC + [CH2]N        81.9
methoxycarbonyl  COC(=O)CC(C)CN   C[CH]CC(=O)OC + [CH2]N   82.3
acetyl           CC(=O)CC(C)CN    C[CH]CC(C)=O + [CH2]N    82.5
acetoxy          CC(=O)OCC(C)CN   C[CH]COC(C)=O + [CH2]N   82.9
acetamido        CC(=O)NCC(C)CN   C[CH]CNC(C)=O + [CH2]N   83.7
hydroxy          CC(CN)CO         C[CH]CO + [CH2]N         84.1